Computed enthalpies of isomers (gas phase, 298.15 K):

C6H13N3O (±0.8 kJ/mol)

| isomer | ΔH relative to the lowest isomer listed (kJ/mol) |
| --- | --- |
| NC(=O)[C@@H]1CCC[C@@H](N)N1 | 1 |
| NC(=O)[C@@H]1CCC[C@H](N)N1 | 0 |

C13H19NO3S (±3 kJ/mol)

| isomer | ΔH relative to the lowest isomer listed (kJ/mol) |
| --- | --- |
| C#C[C@@H]1CO[C@@]2(C(=O)OC)SCCC[C@]2(NC)C1 | 189 |
| COC(=O)[C@@H]1C[C@@H]2SC[C@@]23CCN[C@H]3[C@@H]1C(C)=O | 0 |
| O=S(=O)(Nc1ccccc1)[C@@H]1CCCCCCO1 | 39 |

C7H15NO2Si (±2 kJ/mol)

| isomer | ΔH relative to the lowest isomer listed (kJ/mol) |
| --- | --- |
| C=C(C)N(C(=O)O)[Si](C)(C)C | 0 |
| C=CN[C@@H](C(=O)O)[Si](C)(C)C | 117 |
| C=C[C@@H](N[Si](C)(C)C)C(=O)O | 56 |
| C[Si](C)(C)[C@@H]1C(=O)N[C@H]1CO | 133 |
| C=CCN(C(=O)O)[Si](C)(C)C | 16 |
| CN(C)C(=O)C(=O)[Si](C)(C)C | 147 |